# Reaction enthalpies from bond strengths, computed (isolated molecules, 298.15 K, bond dissociation enthalpies in kJ/mol, machine-learned potential, ±2 kJ/mol)

CC(=O)NCCCCS + OO -> O + CC(=O)NCC(O)CCS; broken H-C in CC(=O)NCCCCS 408, O-O in OO 210; formed H-O in O 496, C-O in CC(=O)NCC(O)CCS 404; ΔH 618 - 900 = -282 kJ/mol

O=C1C=C(Br)C(=O)O1 + C -> CBr + O=C1C=CC(=O)O1; broken Br-C in O=C1C=C(Br)C(=O)O1 356, C-H in C 438; formed Br-C in CBr 294, C-H in O=C1C=CC(=O)O1 498; ΔH 794 - 792 = 2 kJ/mol

CC=CF + BrBr -> FC=CCBr + Br; broken C-H in CC=CF 366, Br-Br in BrBr 192; formed C-Br in FC=CCBr 232, H-Br in Br 365; ΔH 558 - 597 = -39 kJ/mol

C=CCCCS(C)=O + Cl -> C=CC(Cl)CCS(C)=O + [H][H]; broken C-H in C=CCCCS(C)=O 359, Cl-H in Cl 431; formed C-Cl in C=CC(Cl)CCS(C)=O 298, H-H in [H][H] 435; ΔH 790 - 733 = 57 kJ/mol